## Octopus cut from magnesium oxide, Mg29O29, heated, 1.5 ps at each temperature, computed

| temperature (K) | bonds left from before heating | pieces | outcome |
| --- | --- | --- | --- |
| 300 | 97% | 1 | bends but holds |
| 700 | 87% | 1 | bends but holds |
| 1100 | 84% | 1 | rearranges |
| 1600 | 79% | 1 | rearranges |
| 2200 | 76% | 1 | rearranges |